## Reaction thermochemistry, calculated (gas phase, 298.15 K, machine-learned potential, ±4 kJ/mol)

reaction: ΔH (kJ/mol) | ΔG (kJ/mol)
CC(C)(C)c1cccc(C(=O)NCC2CC2)c1 + hydrogen ([H][H]) ⇌ CC(C)CNC(=O)c1cccc(C(C)(C)C)c1: -159.9 | -126.8
CC(C)(C)c1cccc(C(=O)NCC=O)c1 + nitric acid (O[N+](=O)[O-]) ⇌ CC(C)(C)c1cc(C(=O)NCC=O)ccc1[N+](=O)[O-] + water (O): -96.2 | -89.9